Computed bond strengths (gas phase, 298.15 K, ±0.6 kcal/mol)

**CSC(NC(=O)c1ccccc1)C(=O)O**

| bond | radicals formed | bond dissociation enthalpy (kcal/mol) |
| --- | --- | --- |
| C-S | [CH3] + O=C(NC([S])C(=O)O)c1ccccc1 | 75.7 |
| C-S | C[S] + O=C(O)[CH]NC(=O)c1ccccc1 | 54.7 |
| C-N | CS[CH]C(=O)O + [NH]C(=O)c1ccccc1 | 79.5 |
| C-N | CSC([NH])C(=O)O + O=[C]c1ccccc1 | 95.4 |
| C-C | CSC(N[C]=O)C(=O)O + [c]1ccccc1 | 103.2 |
| C-C | CS[CH]NC(=O)c1ccccc1 + O=[C]O | 81.2 |
| C-O | CSC([C]=O)NC(=O)c1ccccc1 + [OH] | 109.6 |
| C-H | [CH2]SC(NC(=O)c1ccccc1)C(=O)O + [H] | 96.7 |
| C-H | CS[C](NC(=O)c1ccccc1)C(=O)O + [H] | 83.6 |
| N-H | CSC([N]C(=O)c1ccccc1)C(=O)O + [H] | 106.9 |
| C-H | CSC(NC(=O)c1[c]cccc1)C(=O)O + [H] | 111.2 |
| C-H | CSC(NC(=O)c1c[c]ccc1)C(=O)O + [H] | 113.7 |
| C-H | CSC(NC(=O)c1cc[c]cc1)C(=O)O + [H] | 113.2 |
| O-H | CSC(NC(=O)c1ccccc1)C([O])=O + [H] | 104.3 |

**CSC(NC(=O)c1ccccc1)C(N)=O**

| bond | radicals formed | bond dissociation enthalpy (kcal/mol) |
| --- | --- | --- |
| C-S | [CH3] + NC(=O)C([S])NC(=O)c1ccccc1 | 75.3 |
| C-S | C[S] + NC(=O)[CH]NC(=O)c1ccccc1 | 58.3 |
| C-N | CS[CH]C(N)=O + [NH]C(=O)c1ccccc1 | 85.0 |
| C-N | CSC([NH])C(N)=O + O=[C]c1ccccc1 | 96.4 |
| C-C | CSC(N[C]=O)C(N)=O + [c]1ccccc1 | 102.4 |
| C-C | CS[CH]NC(=O)c1ccccc1 + N[C]=O | 80.0 |
| C-N | CSC([C]=O)NC(=O)c1ccccc1 + [NH2] | 103.2 |
| C-H | [CH2]SC(NC(=O)c1ccccc1)C(N)=O + [H] | 95.2 |
| C-H | CS[C](NC(=O)c1ccccc1)C(N)=O + [H] | 88.9 |
| N-H | CSC([N]C(=O)c1ccccc1)C(N)=O + [H] | 107.6 |
| C-H | CSC(NC(=O)c1[c]cccc1)C(N)=O + [H] | 111.4 |
| C-H | CSC(NC(=O)c1c[c]ccc1)C(N)=O + [H] | 112.9 |
| C-H | CSC(NC(=O)c1cc[c]cc1)C(N)=O + [H] | 112.8 |
| N-H | CSC(NC(=O)c1ccccc1)C([NH])=O + [H] | 113.4 |

**CSC(NC(=O)c1ccccc1)C1CC1**

| bond | radicals formed | bond dissociation enthalpy (kcal/mol) |
| --- | --- | --- |
| C-S | [CH3] + O=C(NC([S])C1CC1)c1ccccc1 | 75.5 |
| C-S | C[S] + O=C(N[CH]C1CC1)c1ccccc1 | 66.7 |
| C-N | CS[CH]C1CC1 + [NH]C(=O)c1ccccc1 | 88.6 |
| C-N | CSC([NH])C1CC1 + O=[C]c1ccccc1 | 95.7 |
| C-C | CSC(N[C]=O)C1CC1 + [c]1ccccc1 | 101.2 |
| C-C | CS[CH]NC(=O)c1ccccc1 + [CH]1CC1 | 91.0 |
| C-H | [CH2]SC(NC(=O)c1ccccc1)C1CC1 + [H] | 94.4 |
| C-H | CS[C](NC(=O)c1ccccc1)C1CC1 + [H] | 91.3 |
| N-H | CSC([N]C(=O)c1ccccc1)C1CC1 + [H] | 103.9 |
| C-H | CSC(NC(=O)c1[c]cccc1)C1CC1 + [H] | 110.6 |
| C-H | CSC(NC(=O)c1c[c]ccc1)C1CC1 + [H] | 112.8 |
| C-H | CSC(NC(=O)c1cc[c]cc1)C1CC1 + [H] | 112.8 |
| C-H | CSC(NC(=O)c1ccccc1)[C]1CC1 + [H] | 107.3 |
| C-H | CSC(NC(=O)c1ccccc1)C1[CH]C1 + [H] | 109.1 |